**Electron affinities of radicals, computed (gas phase, 298.15 K, ±0.5 kcal/mol)**

{"radical": "[C]#Cc1ccc(C(C)(C)C)cn1", "anion": "[C-]#Cc1ccc(C(C)(C)C)cn1", "electron_affinity_kcal_per_mol": 75.4}
{"radical": "N#C[CH]NC(=O)CCN", "anion": "N#C[CH-]NC(=O)CCN", "electron_affinity_kcal_per_mol": 37.6}
{"radical": "N#CC[N]C(=O)CCN", "anion": "N#CC[N-]C(=O)CCN", "electron_affinity_kcal_per_mol": 80.6}
{"radical": "N#CCNC(=O)[CH]CN", "anion": "N#CCNC(=O)[CH-]CN", "electron_affinity_kcal_per_mol": 47.4}
{"radical": "CSCOC(=O)[C](O)F", "anion": "CSCOC(=O)[C-](O)F", "electron_affinity_kcal_per_mol": 33.5}
{"radical": "CSCOC(=O)C([O])F", "anion": "CSCOC(=O)C([O-])F", "electron_affinity_kcal_per_mol": 81.4}
{"radical": "CSC1=CC(c2ccccc2)=N[N]1", "anion": "CSc1cc(-c2ccccc2)n[n-]1", "electron_affinity_kcal_per_mol": 66.6}